**Enthalpies of homolysis, calculated (gas phase, 298.15 K, some bonds left out, ±2 kJ/mol)**

CS(=O)CC(N)N=O:

| bond | radicals formed | enthalpy of homolysis (kJ/mol) |
| --- | --- | --- |
| C-H | [CH2]S(=O)CC(N)N=O + [H] | 425.8 |
| N-H | CS(=O)CC([NH])N=O + [H] | 424.4 |
| C-H | CS(=O)C[C](N)N=O + [H] | 253.3 |
| C-N | CS(=O)C[CH]N=O + [NH2] | 248.1 |
| C-C | [CH2]S(C)=O + N[CH]N=O | 242.8 |
| C-S | [CH3] + NC(C[S]=O)N=O | 229.0 |
| C-N | CS(=O)C[CH]N + [N]=O | 131.9 |

CN(C)CC=CC(N)=O:

| bond | radicals formed | enthalpy of homolysis (kJ/mol) |
| --- | --- | --- |
| N-H | CN(C)CC=CC([NH])=O + [H] | 466.0 |
| C-H | CN(C)CC=[C]C(N)=O + [H] | 463.0 |
| C-H | CN(C)C[C]=CC(N)=O + [H] | 446.8 |
| C-C | [CH]=CCN(C)C + N[C]=O | 418.0 |
| C-N | CN(C)CC=C[C]=O + [NH2] | 409.8 |
| C-C | [CH2]N(C)C + [CH]=CC(N)=O | 390.9 |
| C-H | [CH2]N(C)CC=CC(N)=O + [H] | 388.8 |
| C-N | [CH3] + C[N]CC=CC(N)=O | 328.2 |
| C-H | CN(C)[CH]C=CC(N)=O + [H] | 311.8 |
| C-N | C[N]C + [CH2]C=CC(N)=O | 265.1 |

C=Cc1cc(N)on1:

| bond | radicals formed | enthalpy of homolysis (kJ/mol) |
| --- | --- | --- |
| C-H | C=Cc1[c]c(N)on1 + [H] | 508.4 |
| C-C | [CH]=C + Nc1c[c]no1 | 505.8 |
| C-N | C=Cc1c[c]on1 + [NH2] | 470.9 |
| C-H | [CH]=Cc1cc(N)on1 + [H] | 466.9 |
| C-H | C=[C]c1cc(N)on1 + [H] | 453.2 |
| N-H | C=Cc1cc([NH])on1 + [H] | 364.6 |

CC(=O)OCC=NCO:

| bond | radicals formed | enthalpy of homolysis (kJ/mol) |
| --- | --- | --- |
| O-H | CC(=O)OCC=NC[O] + [H] | 434.8 |
| C-O | C[C]=O + [O]CC=NCO | 413.6 |
| C-H | [CH2]C(=O)OCC=NCO + [H] | 412.9 |
| C-H | CC(=O)OC[C]=NCO + [H] | 411.0 |
| C-C | [CH3] + O=[C]OCC=NCO | 398.2 |
| C-C | [CH2]OC(C)=O + [CH]=NCO | 370.8 |
| C-H | CC(=O)O[CH]C=NCO + [H] | 360.6 |
| C-O | [CH2]N=CCOC(C)=O + [OH] | 354.7 |
| C-H | CC(=O)OCC=N[CH]O + [H] | 326.3 |
| C-O | CC([O])=O + [CH2]C=NCO | 317.9 |
| C-N | CC(=O)OCC=[N] + [CH2]O | 315.3 |